Computed geometry (gas phase, Å, at the energy minimum)

28
C12H14O2
H -2.5921 -0.2723 -3.9142
H -3.5643 1.5244 -5.0047
H -0.1307 1.3598 -4.6132
H -1.9230 -0.0456 -5.5426
H 0.6629 1.1893 4.2942
H -0.0925 -0.2785 -3.9618
O 1.9551 -0.9223 4.7006
H -1.2653 2.1379 -2.4445
C 1.2080 -0.7403 3.5674
H -0.7786 2.0995 -0.0375
C 1.0973 -1.9302 2.9044
C 0.6961 0.5991 3.3877
C -0.1667 0.6217 -1.4999
C -0.6533 0.6575 -3.9589
C 0.3146 0.5781 0.9192
C 1.8251 -2.8934 3.6664
H 0.3774 -0.3104 -1.6240
C -0.2404 1.1648 -0.1620
H 0.8531 -0.3528 0.7891
C -0.7208 1.2087 -2.5717
C 2.3212 -2.2272 4.7374
H -0.1398 2.1644 2.2999
H 0.5298 -2.1084 2.0095
C 0.2646 1.1608 2.2384
C -2.0272 0.4108 -4.5546
H 2.9224 -2.5235 5.5766
H 1.9530 -3.9390 3.4503
O -2.6857 1.6673 -4.6514

Structure: OCC/C=C/C=C/C=C\c1ccco1

28
C12H14O2
C -1.0316 0.3842 0.3903
C 2.5314 -0.7017 0.5812
C 4.4402 -0.9435 3.5373
C -2.9225 1.1191 -2.8863
C 2.6330 0.2400 3.0089
H -4.6507 -0.1749 -2.8042
H 1.8233 0.9461 3.0379
H 0.2456 -0.1225 1.9628
C 1.2969 -0.4407 0.1012
C 2.9980 -0.5256 1.9370
C 0.1528 -0.0370 0.8881
H -3.5162 2.0250 -3.0276
C -3.7299 -0.0755 -3.3887
H 5.3032 -1.4438 3.9352
H 1.1482 -0.5909 -0.9598
O 4.1154 -1.2492 2.2574
H -1.8299 0.6006 1.0911
H -2.6339 -1.3699 -2.4585
C -1.3449 0.5863 -1.0103
H -2.0197 1.2079 -3.4918
H 3.5996 0.3876 5.0356
H -0.5556 0.4520 -1.7414
C -2.5611 0.9549 -1.4456
H -4.0076 0.0722 -4.4300
H -3.3554 1.0944 -0.7170
H 3.2801 -1.0837 -0.1009
C 3.5712 -0.0370 4.0483
O -2.9797 -1.2744 -3.3503

Structure: OCC/C=C/C=C\C=C/c1ccco1

28
C12H14O2
C 3.6837 -1.4751 -0.4357
C -1.4877 0.1624 -0.4508
H -0.6354 0.6971 -0.0496
H 5.1800 -1.9133 1.0561
H -5.3035 4.1452 0.6887
C -0.0960 -1.7926 -1.1293
H -2.8643 4.9997 1.5743
H 2.3022 -2.9534 -1.3259
H 4.2679 -3.3239 0.5122
C 4.1903 -2.2621 0.7689
H 1.2438 -0.2987 -0.2641
H -1.1601 2.9571 0.9481
C 2.3422 -1.9645 -0.8762
H -2.1670 -1.6492 -1.3861
C -3.1055 4.0722 1.0873
C -4.3342 3.6840 0.6622
H 4.4071 -1.5790 -1.2482
C -2.7043 0.7412 -0.4015
H 3.6275 -0.4195 -0.1669
H 2.4598 -2.2546 1.6349
O -4.2764 2.4541 0.0936
C -2.9747 2.0418 0.1552
C -1.2795 -1.1478 -1.0177
H -0.0958 -2.7790 -1.5782
O 3.3658 -2.0801 1.9047
C 1.1954 -1.2847 -0.7124
C -2.2177 3.0057 0.7591
H -3.5638 0.2172 -0.8027

Structure: OCC/C=C/C=C\C=C\c1ccco1

30
C13H15NO
H 0.3410 0.5216 2.8013
C 0.0845 0.9911 0.7790
H -0.3248 -1.1077 1.1248
H -1.8261 -4.3394 -2.1866
C -0.6011 -0.6584 -0.9111
H -2.5409 -3.6813 -3.6626
C 0.8638 3.7637 1.7365
H 1.3064 5.8588 1.6870
C 0.3847 1.3065 2.0534
C 1.2308 4.9730 2.3044
H -0.7762 -5.2952 -4.2151
H -1.2629 -1.5410 -3.3562
C 1.0591 2.8000 3.8998
H 0.6550 3.7196 0.6773
C -1.6377 -3.6978 -3.0481
O 0.6777 -4.4618 -3.1064
H -0.5705 0.1135 -1.6739
C -0.9770 -1.9906 -1.3312
C 0.7681 2.6271 2.5458
H 1.0041 1.9617 4.5812
C -0.2920 -0.3366 0.3618
C -1.2962 -2.3157 -2.5947
H 0.8661 -3.6192 -2.6839
C 1.4172 4.0560 4.3726
H -0.3122 -3.6784 -4.7517
H 0.1195 1.7516 0.0067
H -1.0070 -2.7596 -0.5650
C -0.5022 -4.3004 -3.8706
N 1.5077 5.1418 3.6030
H 1.6412 4.1970 5.4223

Structure: OCC/C=C/C=C/C=C/c1ccncc1

30
C13H15NO
H -5.1378 -3.7077 2.1543
O 3.0760 3.3159 0.5586
H 0.8060 1.1360 -0.8290
H 2.8072 -1.1346 -1.5474
C -4.1719 -0.6230 1.9434
H 3.3655 4.7374 -0.8310
C 1.8837 -0.7417 -1.1382
H 2.7970 3.3678 -2.7877
C -4.4902 -2.8709 1.9258
H 3.0286 2.3574 0.6094
C -3.2418 -3.0911 1.3584
C 2.6432 1.5109 -1.7478
H 1.4985 3.3022 -1.5908
C -2.4157 -2.0060 1.0622
H 3.5616 1.0753 -2.1323
H -4.5648 0.3539 2.1936
H -2.3311 0.1552 1.1952
C -0.2747 -1.2961 -0.0217
H 4.4831 3.3771 -0.9637
C -2.9128 -0.7372 1.3759
C -1.1073 -2.2403 0.4564
H -0.8045 -3.2796 0.3809
H -2.9149 -4.0998 1.1450
C 3.4425 3.6543 -0.7655
N -4.9691 -1.6612 2.2214
H 1.2618 -2.6733 -0.6311
C 1.0020 -1.6213 -0.6135
C 2.5261 2.9995 -1.7956
C 1.7198 0.6959 -1.2118
H -0.5659 -0.2548 0.0264

Structure: OCC/C=C/C=C\C=C\c1ccncc1

15
C6H7BrS
C -0.2816 -0.4062 -0.1508
C -0.9136 2.9273 1.2600
H 1.7949 -0.9335 -0.4879
H -0.4779 -2.8850 -1.1619
Br -2.2995 4.0679 1.8111
H -1.3005 -0.7692 -0.2407
C 0.7750 -1.2922 -0.5770
H 2.7979 -2.9352 -1.3739
H 0.0706 3.3541 1.3776
C -1.1394 1.7043 0.7685
H 0.9465 1.1990 0.4368
C 0.5377 -2.5197 -1.0691
H -2.1567 1.3426 0.6786
C -0.0692 0.8296 0.3450
S 1.7158 -3.6836 -1.6163

Structure: S/C=C/C=C/C=C/Br